**Geometry and vibrations, computed (gas phase, Å, at the energy minimum)**

Fc1cc(-c2ccccc2)on1, C9H6FNO:

18
Fc1cc(-c2ccccc2)on1
O 2.0822 0.0392 -1.0804
C 1.3840 1.9832 -0.2784
H 0.7523 -1.9731 -0.8223
H -1.1726 -3.3508 -0.1205
N 3.0830 0.9530 -1.3972
C 2.6406 2.0755 -0.9128
H -3.0654 -2.3144 1.0881
H -3.0272 0.1084 1.5903
H -1.1090 1.4848 0.8927
C -2.2237 -1.7109 0.7805
F 3.3593 3.1696 -1.0402
C -1.1598 -2.2935 0.1012
H 0.8209 2.7657 0.1921
C 1.0850 0.6627 -0.4197
C -0.0505 -0.1555 -0.0112
C -2.2024 -0.3486 1.0631
C -0.0753 -1.5224 -0.2953
C -1.1214 0.4270 0.6700

Vibrational wavenumbers, cm⁻¹: 22, 89, 130, 228, 316, 374, 384, 404, 497, 516, 625, 659, 661, 694, 704, 732, 771, 797, 857, 939, 951, 978, 992, 1011, 1018, 1043, 1053, 1082, 1104, 1176, 1203, 1215, 1294, 1333, 1363, 1479, 1499, 1521, 1564, 1626, 1647, 1670, 3186, 3193, 3202, 3211, 3218, 3297
Zero-point energy: 344 kJ/mol
Entropy at 298.15 K (vibrations below 60 cm^-1 counted as 60): 393.7 J/(mol K)
Rotational constants (GHz): 3.287, 0.494, 0.429

Fc1cc(C2CC2)no1, C6H6FNO:

15
Fc1cc(C2CC2)no1
H -0.6871 1.3648 1.4858
C 0.5419 0.5809 -0.0871
O 2.3014 1.4024 -1.0587
C -0.9820 -0.8370 1.4089
H -0.4013 -1.6917 1.0961
F 2.8401 -0.1393 -2.5583
H 0.5173 -1.3167 -1.3370
N 1.3266 1.6318 -0.0623
H -1.3131 -0.8596 2.4350
H -2.7917 0.2548 0.7258
C 2.0277 0.2317 -1.6057
C -0.5908 0.5041 0.8416
C 0.9454 -0.3691 -1.0720
C -1.8601 -0.1754 0.3940
H -1.8743 -0.5818 -0.6061

Vibrational wavenumbers, cm⁻¹: 71, 138, 155, 293, 371, 452, 476, 581, 667, 707, 723, 774, 793, 840, 904, 926, 932, 996, 1037, 1056, 1064, 1082, 1134, 1189, 1207, 1222, 1352, 1365, 1478, 1497, 1511, 1562, 1685, 3150, 3154, 3199, 3238, 3251, 3291
Zero-point energy: 296 kJ/mol
Entropy at 298.15 K (vibrations below 60 cm^-1 counted as 60): 359.4 J/(mol K)
Rotational constants (GHz): 4.559, 0.999, 0.876